# Computed conformers of CC(C)(c1c[nH]nn1)[C@@H](F)CS[C@H]1CCCC[C@H]1C(F)(F)F (isolated molecules, atoms numbered as in the SMILES, hydrogens last, ±0.4 kJ/mol)

conformer	shape	energy above the lowest (kJ/mol)
1	C1-C2-C4-C5 131°; C1-C2-C9-F10 -72°; C2-C9-C11-S12 155°; C9-C11-S12-C13 -83°; C11-S12-C13-C14 164°; S12 on C13 equatorial; C19 on C18 axial	0.00
2	C1-C2-C4-C5 -57°; C1-C2-C9-F10 61°; C2-C9-C11-S12 -69°; C9-C11-S12-C13 111°; C11-S12-C13-C14 71°; S12 on C13 equatorial; C19 on C18 axial	1.78
3	C1-C2-C4-C5 2°; C1-C2-C9-F10 -64°; C2-C9-C11-S12 161°; C9-C11-S12-C13 67°; C11-S12-C13-C14 65°; S12 on C13 equatorial; C19 on C18 axial	3.71
4	C1-C2-C4-C5 2°; C1-C2-C9-F10 -65°; C2-C9-C11-S12 160°; C9-C11-S12-C13 70°; C11-S12-C13-C14 70°; S12 on C13 equatorial; C19 on C18 axial	3.77
5	C1-C2-C4-C5 3°; C1-C2-C9-F10 -68°; C2-C9-C11-S12 66°; C9-C11-S12-C13 90°; C11-S12-C13-C14 -47°; S12 on C13 equatorial; C19 on C18 axial	9.71